Conformers, calculated (gas phase, atoms numbered as in the SMILES, hydrogens last, ±0.004 eV)

CC(C)(C)C/N=C\C[N+](=O)[O-]

conformer: shape, energy above the lowest (eV)
- 1: C1-C2-C5-N6 -60°; C2-C5-N6-C7 -166°; N6-C7-C8-N9 -173°; C7-C8-N9-O10 126°, 0.000
- 2: C1-C2-C5-N6 -61°; C2-C5-N6-C7 158°; N6-C7-C8-N9 -177°; C7-C8-N9-O10 -62°, 0.008
- 3: C1-C2-C5-N6 -180°; C2-C5-N6-C7 153°; N6-C7-C8-N9 -178°; C7-C8-N9-O10 87°, 0.012
- 4: C1-C2-C5-N6 -62°; C2-C5-N6-C7 -132°; N6-C7-C8-N9 94°; C7-C8-N9-O10 -100°, 0.016
- 5: C1-C2-C5-N6 -58°; C2-C5-N6-C7 -113°; N6-C7-C8-N9 141°; C7-C8-N9-O10 -111°, 0.019

CC(=O)NCc1cccc([C@H]2CO2)c1

- 1: C1-C2-N4-C5 175°; C2-N4-C5-C6 -93°; N4-C5-C6-C7 -115°; C9-C10-C11-C12 -48°, 0.000
- 2: C1-C2-N4-C5 174°; C2-N4-C5-C6 -93°; N4-C5-C6-C7 69°; C9-C10-C11-C12 130°, 0.001
- 3: C1-C2-N4-C5 -176°; C2-N4-C5-C6 89°; N4-C5-C6-C7 104°; C9-C10-C11-C12 -48°, 0.004
- 4: C1-C2-N4-C5 -174°; C2-N4-C5-C6 91°; N4-C5-C6-C7 -77°; C9-C10-C11-C12 130°, 0.013
- 5: C1-C2-N4-C5 -177°; C2-N4-C5-C6 -169°; N4-C5-C6-C7 79°; C9-C10-C11-C12 130°, 0.041

CC/C=N\CF

- 1: C1-C2-C3-N4 180°; C3-N4-C5-F6 1°, 0.000
- 2: C1-C2-C3-N4 -102°; C3-N4-C5-F6 176°, 0.039

14
CC/C=N\CF conformer 1, 0.000 eV
C -0.0696 -0.2703 -2.1510
C -0.3427 -0.2942 -0.6542
C 0.7197 0.4744 0.0983
N 0.8599 0.6986 1.3397
C -0.0122 0.2416 2.3551
F -1.1005 -0.5289 1.9432
H 0.8877 -0.7365 -2.3832
H -0.0406 0.7527 -2.5260
H -0.8437 -0.8049 -2.6975
H -0.3773 -1.3178 -0.2838
H -1.3191 0.1361 -0.4351
H 1.4968 0.9114 -0.5297
H -0.4189 1.1081 2.8742
H 0.5605 -0.3705 3.0499

14
CC/C=N\CF conformer 2, 0.039 eV
C -1.5876 -0.9048 -0.2110
C -0.1367 -0.9699 0.2709
C 0.1935 0.2400 1.0988
N 0.8523 1.2706 0.7552
C 1.4047 1.3276 -0.5633
F 1.9908 2.5589 -0.7383
H -2.2717 -0.8250 0.6328
H -1.7446 -0.0366 -0.8495
H -1.8499 -1.7970 -0.7756
H 0.5390 -1.0585 -0.5787
H 0.0012 -1.8586 0.8884
H -0.2151 0.2497 2.1079
H 2.1847 0.5775 -0.7028
H 0.6392 1.2261 -1.3348

COc1ccc(C/C(=N/O)SC)cc1

- 1: C1-O2-C3-C4 0°; C5-C6-C7-C8 -108°; C6-C7-C8-N9 -103°; C8-N9-O10-H22 177°; C7-C8-S11-C12 -139°, 0.000
- 2: C1-O2-C3-C4 0°; C5-C6-C7-C8 75°; C6-C7-C8-N9 -104°; C8-N9-O10-H22 177°; C7-C8-S11-C12 -139°, 0.005
- 3: C1-O2-C3-C4 -179°; C5-C6-C7-C8 -113°; C6-C7-C8-N9 -105°; C8-N9-O10-H22 177°; C7-C8-S11-C12 -138°, 0.005

COc1ccc(C/C(=N\O)SC)cc1

- 1: C1-O2-C3-C4 1°; C5-C6-C7-C8 -111°; C6-C7-C8-N9 -96°; C8-N9-O10-H22 -178°; C7-C8-S11-C12 -175°, 0.000
- 2: C1-O2-C3-C4 -179°; C5-C6-C7-C8 88°; C6-C7-C8-N9 89°; C8-N9-O10-H22 177°; C7-C8-S11-C12 175°, 0.000
- 3: C1-O2-C3-C4 -1°; C5-C6-C7-C8 -114°; C6-C7-C8-N9 -96°; C8-N9-O10-H22 -177°; C7-C8-S11-C12 -176°, 0.000
- 4: C1-O2-C3-C4 179°; C5-C6-C7-C8 -98°; C6-C7-C8-N9 84°; C8-N9-O10-H22 179°; C7-C8-S11-C12 176°, 0.002
- 5: C1-O2-C3-C4 1°; C5-C6-C7-C8 105°; C6-C7-C8-N9 -81°; C8-N9-O10-H22 -180°; C7-C8-S11-C12 -176°, 0.004

CCc1ccccc1C#CCO

- 1: C1-C2-C3-C4 -97°; C10-C11-O12-H24 48°, 0.000
- 2: C1-C2-C3-C4 0°; C10-C11-O12-H24 49°, 0.034
- 3: C1-C2-C3-C4 0°; C10-C11-O12-H24 50°, 0.045
- 4: C1-C2-C3-C4 -97°; C10-C11-O12-H24 -180°, 0.080
- 5: C1-C2-C3-C4 0°; C10-C11-O12-H24 -180°, 0.116